Conformers (computed, gas phase, atoms numbered as in the SMILES, hydrogens last, from a machine-learned potential, ±0.4 kJ/mol)

**CCO[C@@H]1CCO[C@H](Br)[C@H](Cl)CO1**

| conformer | shape | relative energy (kJ/mol) |
| --- | --- | --- |
| 1 | C1-C2-O3-C4 175°; C2-O3-C4-C5 -176° | 0.0 |
| 2 | C1-C2-O3-C4 179°; C2-O3-C4-C5 -169° | 2.2 |
| 3 | C1-C2-O3-C4 73°; C2-O3-C4-C5 -180° | 5.0 |
| 4 | C1-C2-O3-C4 -101°; C2-O3-C4-C5 -178° | 6.3 |

**CC(=O)O[C@@H]1O[C@H]1F**

| conformer | shape | relative energy (kJ/mol) |
| --- | --- | --- |
| 1 | C1-C2-O4-C5 178°; C2-O4-C5-O6 -97° | 0.0 |
| 2 | C1-C2-O4-C5 176°; C2-O4-C5-O6 175° | 5.4 |
| 3 | C1-C2-O4-C5 2°; C2-O4-C5-O6 -78° | 20.5 |
| 4 | C1-C2-O4-C5 1°; C2-O4-C5-O6 162° | 32.4 |

**O[C@@H]1CCC[C@H]1S**

| conformer | shape | relative energy (kJ/mol) |
| --- | --- | --- |
| 1 | H8-O1-C2-C3 172°; C5-C6-S7-H17 56° | 0.0 |
| 2 | H8-O1-C2-C3 -172°; C5-C6-S7-H17 -163° | 3.4 |
| 3 | H8-O1-C2-C3 -73°; C5-C6-S7-H17 174° | 5.6 |
| 4 | H8-O1-C2-C3 -59°; C5-C6-S7-H17 -56° | 7.5 |
| 5 | H8-O1-C2-C3 -65°; C5-C6-S7-H17 56° | 9.2 |

**CC(C)c1ccc(F)n1C(=O)O**

| conformer | shape | relative energy (kJ/mol) |
| --- | --- | --- |
| 1 | C1-C2-C4-C5 17°; C7-N9-C10-O11 -171°; N9-C10-O12-H22 -179° | 0.0 |
| 2 | C1-C2-C4-C5 16°; C7-N9-C10-O11 18°; N9-C10-O12-H22 -179° | 7.1 |
| 3 | C1-C2-C4-C5 114°; C7-N9-C10-O11 180°; N9-C10-O12-H22 0° | 18.0 |
| 4 | C1-C2-C4-C5 113°; C7-N9-C10-O11 -1°; N9-C10-O12-H22 180° | 21.8 |

**CC(C)C(=O)CCO**

| conformer | shape | relative energy (kJ/mol) |
| --- | --- | --- |
| 1 | C1-C2-C4-O5 17°; C2-C4-C6-C7 176°; C4-C6-C7-O8 64°; C6-C7-O8-H20 -66°; hydrogen bond O8-H···O5 2.15 Å | 0.0 |
| 2 | C1-C2-C4-O5 97°; C2-C4-C6-C7 169°; C4-C6-C7-O8 65°; C6-C7-O8-H20 -65°; hydrogen bond O8-H···O5 2.12 Å | 2.3 |
| 3 | C1-C2-C4-O5 -19°; C2-C4-C6-C7 134°; C4-C6-C7-O8 -70°; C6-C7-O8-H20 168° | 8.7 |
| 4 | C1-C2-C4-O5 14°; C2-C4-C6-C7 114°; C4-C6-C7-O8 -64°; C6-C7-O8-H20 171° | 9.4 |
| 5 | C1-C2-C4-O5 -29°; C2-C4-C6-C7 171°; C4-C6-C7-O8 -179°; C6-C7-O8-H20 -179° | 10.2 |

**N[C@@H]1CC[C@@H](OC(F)(F)F)N1**

| conformer | shape | relative energy (kJ/mol) |
| --- | --- | --- |
| 1 | H12-N1-C2-C3 67°; C4-C5-O6-C7 -101°; C5-O6-C7-F8 -64° | 0.0 |
| 2 | H12-N1-C2-C3 -80°; C4-C5-O6-C7 -105°; C5-O6-C7-F8 176° | 5.3 |
| 3 | H12-N1-C2-C3 68°; C4-C5-O6-C7 73°; C5-O6-C7-F8 70° | 10.8 |
| 4 | H12-N1-C2-C3 -44°; C4-C5-O6-C7 -101°; C5-O6-C7-F8 56° | 14.4 |
| 5 | H12-N1-C2-C3 -177°; C4-C5-O6-C7 -94°; C5-O6-C7-F8 -64° | 15.3 |